# Isomers (calculated, gas phase, 298.15 K)

## C5H6N2OS (±0.4 kcal/mol)

{"isomer": "N#CCC[C@@](O)(S)C#N", "enthalpy_above_the_lowest_of_these_kcal_per_mol": 30.4}
{"isomer": "CS[C@@](O)(C#N)CC#N", "enthalpy_above_the_lowest_of_these_kcal_per_mol": 33.2}
{"isomer": "C=C[C@@H](SC#N)C(N)=O", "enthalpy_above_the_lowest_of_these_kcal_per_mol": 26.0}
{"isomer": "C#CCNC(=S)NC=O", "enthalpy_above_the_lowest_of_these_kcal_per_mol": 44.2}
{"isomer": "NC(=O)Nc1cccs1", "enthalpy_above_the_lowest_of_these_kcal_per_mol": 0.0}
{"isomer": "CSCC(=O)/N=C\\C#N", "enthalpy_above_the_lowest_of_these_kcal_per_mol": 37.8}

## C16H22N4O (±0.3 kcal/mol)

{"isomer": "c1nc2c(CC[C@@]34CCCC[C@@H]3OCCC4)nncc2[nH]1", "enthalpy_above_the_lowest_of_these_kcal_per_mol": 2.9}
{"isomer": "c1nc2c(CC[C@@]34CCCC[C@H]3OCCC4)nncc2[nH]1", "enthalpy_above_the_lowest_of_these_kcal_per_mol": 0.0}

## C8H12BrNO (±0.5 kcal/mol)

{"isomer": "NCCC[C@@H](Br)c1ccco1", "enthalpy_above_the_lowest_of_these_kcal_per_mol": 24.1}
{"isomer": "NC[C@@H](Br)CCc1ccco1", "enthalpy_above_the_lowest_of_these_kcal_per_mol": 20.9}
{"isomer": "CC(=O)CCC[C@@H](Br)CC#N", "enthalpy_above_the_lowest_of_these_kcal_per_mol": 10.2}
{"isomer": "CC(C)c1oc(Br)cc1CN", "enthalpy_above_the_lowest_of_these_kcal_per_mol": 25.6}
{"isomer": "C=C[C@@H](Br)C[C@@H](C=C)C(N)=O", "enthalpy_above_the_lowest_of_these_kcal_per_mol": 19.8}
{"isomer": "CC(=O)N[C@@H]1CCC=C[C@@H]1Br", "enthalpy_above_the_lowest_of_these_kcal_per_mol": 0.0}
{"isomer": "O=C1C[C@@H](Br)CCN1C1CC1", "enthalpy_above_the_lowest_of_these_kcal_per_mol": 19.1}
{"isomer": "O=C1C[C@@H](C2CC2)CCN1Br", "enthalpy_above_the_lowest_of_these_kcal_per_mol": 38.5}
{"isomer": "CC(=O)C[C@@H](Br)CCCC#N", "enthalpy_above_the_lowest_of_these_kcal_per_mol": 9.0}

## C11H16N4O2S (±0.3 kcal/mol)

{"isomer": "C1C[C@@H]2N[C@H](OCn3nnc4c3CCS4)O[C@@H]2C1", "enthalpy_above_the_lowest_of_these_kcal_per_mol": 0.7}
{"isomer": "C1C[C@@H]2N[C@@H](OCn3nnc4c3CCS4)O[C@H]2C1", "enthalpy_above_the_lowest_of_these_kcal_per_mol": 15.8}
{"isomer": "C1C[C@@H]2N[C@@H](OCn3nnc4c3CCS4)O[C@@H]2C1", "enthalpy_above_the_lowest_of_these_kcal_per_mol": 0.0}
{"isomer": "C1C[C@@H]2N[C@H](OCn3nnc4c3CCS4)O[C@H]2C1", "enthalpy_above_the_lowest_of_these_kcal_per_mol": 14.2}

## C9H6FN3S (±0.2 kcal/mol)

{"isomer": "Fc1nccnc1/C=C/c1cncs1", "enthalpy_above_the_lowest_of_these_kcal_per_mol": 0.0}
{"isomer": "Fc1nccnc1/C=C\\c1cncs1", "enthalpy_above_the_lowest_of_these_kcal_per_mol": 3.5}

## C12H13NO4 (±0.3 kcal/mol)

{"isomer": "CC(=O)OC[C@@H](O)[C@@H](O)c1ccc(C#N)cc1", "enthalpy_above_the_lowest_of_these_kcal_per_mol": 0.0}
{"isomer": "CC(=O)OC[C@@H](O)[C@H](O)c1ccc(C#N)cc1", "enthalpy_above_the_lowest_of_these_kcal_per_mol": 0.7}

## C8H14O3S (±0.2 kcal/mol)

{"isomer": "O=C(O)[C@@H]1C[C@@H](S)C[C@H]1CCO", "enthalpy_above_the_lowest_of_these_kcal_per_mol": 0.0}
{"isomer": "O=C(O)[C@@H]1C[C@H](S)C[C@H]1CCO", "enthalpy_above_the_lowest_of_these_kcal_per_mol": 0.3}
{"isomer": "O=C(O)[C@@H]1C[C@@H](S)C[C@@H]1CCO", "enthalpy_above_the_lowest_of_these_kcal_per_mol": 1.8}
{"isomer": "O=C(O)[C@@H]1C[C@H](S)C[C@@H]1CCO", "enthalpy_above_the_lowest_of_these_kcal_per_mol": 2.1}

## C9H15N (±0.2 kcal/mol)

{"isomer": "C#C[C@@H]1CCC[C@@H]1N(C)C", "enthalpy_above_the_lowest_of_these_kcal_per_mol": 0.9}
{"isomer": "C#C[C@@H]1CCC[C@H]1N(C)C", "enthalpy_above_the_lowest_of_these_kcal_per_mol": 0.0}